Bond strengths, computed (gas phase, 298.15 K, ±0.5 kcal/mol)

CBC(F)F

bond: radicals formed; bond dissociation enthalpy (kcal/mol)
- C-H: CB[C](F)F + [H]; 79.0
- C-H: [CH2]BC(F)F + [H]; 94.6
- C-B: [BH]C + F[CH]F; 98.8
- C-F: CB[CH]F + [F]; 100.8
- B-H: C[B]C(F)F + [H]; 105.2
- C-B: [CH3] + [BH]C(F)F; 108.0

CN(C)c1ccc(O)cc1

- C-N: [CH3] + C[N]c1ccc(O)cc1; 66.8
- O-H: CN(C)c1ccc([O])cc1 + [H]; 79.4
- C-H: [CH2]N(C)c1ccc(O)cc1 + [H]; 89.9
- C-N: C[N]C + Oc1cc[c]cc1; 93.5
- C-O: CN(C)c1cc[c]cc1 + [OH]; 110.7
- C-H: CN(C)c1[c]cc(O)cc1 + [H]; 111.3
- C-H: CN(C)c1c[c]c(O)cc1 + [H]; 112.8

O=C(Cl)CCc1ccccc1

- C-C: [CH2]C(=O)Cl + [CH2]c1ccccc1; 73.8
- C-Cl: O=[C]CCc1ccccc1 + [Cl]; 84.4
- C-C: O=[C]Cl + [CH2]Cc1ccccc1; 87.8
- C-H: O=C(Cl)C[CH]c1ccccc1 + [H]; 88.7
- C-H: O=C(Cl)[CH]Cc1ccccc1 + [H]; 93.0
- C-C: [CH2]CC(=O)Cl + [c]1ccccc1; 103.1
- C-H: O=C(Cl)CCc1[c]cccc1 + [H]; 112.6
- C-H: O=C(Cl)CCc1c[c]ccc1 + [H]; 112.7
- C-H: O=C(Cl)CCc1cc[c]cc1 + [H]; 113.1